Conformers (computed, gas phase, atoms numbered as in the SMILES, hydrogens last, machine-learned potential, ±0.4 kJ/mol)

C(=N\c1cncnc1)/c1ccoc1

conformer,shape,energy above the lowest (kJ/mol)
1,C1-N2-C3-C4 -44°; N2-C1-C9-C10 178°,0.00
2,C1-N2-C3-C4 -92°; N2-C1-C9-C10 0°,0.19

C#C[C@H]1CC[C@H](C(C)=O)S[C@H]1N(C)[C@@]12CCS[C@H]1O[C@@H]2C(C)=O

conformer,shape,energy above the lowest (kJ/mol)
1,C5-C6-C7-C8 -180°; S10-C11-N12-C13 39°; C11-N12-C14-C15 -146°; O19-C20-C21-C22 168°; C2 on C3 axial; C7 on C6 axial; N12 on C11 equatorial,0.00
2,C5-C6-C7-C8 178°; S10-C11-N12-C13 43°; C11-N12-C14-C15 -145°; O19-C20-C21-C22 166°,20.53
3,C5-C6-C7-C8 -44°; S10-C11-N12-C13 43°; C11-N12-C14-C15 -148°; O19-C20-C21-C22 22°,28.12
4,C5-C6-C7-C8 -76°; S10-C11-N12-C13 42°; C11-N12-C14-C15 -147°; O19-C20-C21-C22 23°,28.86
5,C5-C6-C7-C8 -74°; S10-C11-N12-C13 41°; C11-N12-C14-C15 -148°; O19-C20-C21-C22 166°,30.05

CO[C@H]1C(=O)NC(=O)[C@H]1Cc1ccccc1

conformer,shape,energy above the lowest (kJ/mol)
1,C1-O2-C3-C4 80°; C7-C9-C10-C11 -172°; C9-C10-C11-C12 -100°,0.00
2,C1-O2-C3-C4 79°; C7-C9-C10-C11 -170°; C9-C10-C11-C12 82°,0.04
3,C1-O2-C3-C4 78°; C7-C9-C10-C11 47°; C9-C10-C11-C12 -91°,0.89

CO[C@H]1C(=O)NC(=O)[C@@H]1Cc1ccccc1

conformer,shape,energy above the lowest (kJ/mol)
1,C1-O2-C3-C4 79°; C7-C9-C10-C11 -70°; C9-C10-C11-C12 -98°,0.00
2,C1-O2-C3-C4 79°; C7-C9-C10-C11 -68°; C9-C10-C11-C12 81°,0.05
3,C1-O2-C3-C4 84°; C7-C9-C10-C11 -179°; C9-C10-C11-C12 -76°,5.11

COC(=O)[C@H]1C[C@H]2[C@@H](CCC[C@@H]2/N=N/[C@@H]2CCOC2)O1

conformer,shape,energy above the lowest (kJ/mol)
1,C1-O2-C3-O4 1°; O2-C3-C5-C6 94°; C11-C12-N13-N14 121°; N13-N14-C15-C16 -120°; C6 on C7 equatorial; O20 on C8 equatorial; N13 on C12 equatorial,0.00
2,C1-O2-C3-O4 1°; O2-C3-C5-C6 -79°; C11-C12-N13-N14 129°; N13-N14-C15-C16 -115°; C6 on C7 equatorial; O20 on C8 equatorial; N13 on C12 equatorial,1.39
3,C1-O2-C3-O4 1°; O2-C3-C5-C6 -91°; C11-C12-N13-N14 120°; N13-N14-C15-C16 -119°; C6 on C7 equatorial; O20 on C8 equatorial; N13 on C12 equatorial,1.60
4,C1-O2-C3-O4 -2°; O2-C3-C5-C6 157°; C11-C12-N13-N14 127°; N13-N14-C15-C16 -119°; C6 on C7 equatorial; O20 on C8 equatorial; N13 on C12 equatorial,1.89
5,C1-O2-C3-O4 -3°; O2-C3-C5-C6 156°; C11-C12-N13-N14 124°; N13-N14-C15-C16 -119°; C6 on C7 equatorial; O20 on C8 equatorial; N13 on C12 equatorial,1.91

COC(=O)[C@H]1C[C@@H]2[C@H](/N=N/[C@H]3CCOC3)CCC[C@@H]2O1

conformer,shape,energy above the lowest (kJ/mol)
1,C1-O2-C3-O4 1°; O2-C3-C5-C6 91°; C7-C8-N9-N10 119°; N9-N10-C11-C12 129°; C6 on C7 axial; N9 on C8 equatorial; O20 on C19 equatorial,0.00
2,C1-O2-C3-O4 1°; O2-C3-C5-C6 95°; C7-C8-N9-N10 120°; N9-N10-C11-C12 131°; C6 on C7 axial; N9 on C8 equatorial; O20 on C19 equatorial,0.05
3,C1-O2-C3-O4 1°; O2-C3-C5-C6 94°; C7-C8-N9-N10 118°; N9-N10-C11-C12 120°; C6 on C7 axial; N9 on C8 equatorial; O20 on C19 equatorial,1.22
4,C1-O2-C3-O4 2°; O2-C3-C5-C6 -83°; C7-C8-N9-N10 118°; N9-N10-C11-C12 121°; C6 on C7 axial; N9 on C8 equatorial; O20 on C19 equatorial,2.90
5,C1-O2-C3-O4 1°; O2-C3-C5-C6 -94°; C7-C8-N9-N10 105°; N9-N10-C11-C12 116°; C6 on C7 axial; N9 on C8 equatorial; O20 on C19 equatorial,3.16